Calculated geometry and vibrations (gas phase, Å, at the energy minimum)

NN[C@H](O[C@H]1SOC[C@@H]1CCCO)[C@@H]1CCCCN1, C12H25N3O3S:

44
NN[C@H](O[C@H]1SOC[C@@H]1CCCO)[C@@H]1CCCCN1 C12H25N3O3S
H -1.1161 -1.6851 0.8528
H -2.2211 -0.5643 -1.5362
C 0.8802 1.7813 0.6216
N 2.0160 2.0304 1.5090
H 3.9098 2.7957 -0.2393
C -2.6116 -1.1229 -0.6835
H -2.8269 -3.1763 -0.1067
H 1.8141 4.1495 1.5012
C -1.5552 -3.1620 -1.8546
H -4.4956 -0.0820 -1.1345
H -1.4539 -2.5861 -2.7791
C 3.0964 3.5105 -0.0947
C 0.2823 0.4238 0.9822
S -2.7674 -0.2561 1.8104
H -3.6331 -2.7575 -1.6017
H 3.3715 3.5129 2.0471
H 2.0843 1.0895 -1.0208
N 1.2023 -0.6934 0.9598
H -1.7992 -4.1858 -2.1548
H 2.0879 -1.8382 2.3075
H 0.1176 -2.1641 -0.9032
O -0.7656 0.1930 0.0631
H 1.8873 -0.5527 0.2268
H -0.4946 -4.7817 -0.0987
H 3.5045 4.5116 -0.2394
H -4.6211 -1.3777 0.0881
O -3.8264 0.4184 0.7139
C 1.3447 1.8724 -0.8259
H 1.7115 1.9225 2.4697
C 2.5699 3.3696 1.3230
C 1.9828 3.2313 -1.0969
C -1.6615 -0.8127 0.4904
H 2.3633 3.2747 -2.1181
C -2.7127 -2.6056 -1.0315
O -0.2330 -3.8762 0.0803
H 0.4957 1.7001 -1.4855
H 1.2180 4.0085 -1.0087
H -0.1143 0.4660 2.0018
H 0.0832 2.5280 0.7646
H 0.5453 -3.6029 -1.8235
N 1.8471 -0.8609 2.2227
C -0.2060 -3.1715 -1.1555
C -3.9945 -0.5689 -0.3002
H 2.6942 -0.3051 2.2573

Vibrational wavenumbers, cm⁻¹: 17, 38, 51, 59, 64, 77, 87, 104, 135, 156, 192, 203, 234, 243, 250, 270, 284, 299, 330, 338, 373, 391, 398, 432, 446, 459, 499, 522, 544, 548, 623, 632, 700, 737, 766, 794, 798, 816, 834, 866, 869, 876, 904, 928, 942, 945, 955, 1009, 1014, 1027, 1033, 1050, 1058, 1067, 1077, 1096, 1104, 1117, 1123, 1130, 1139, 1161, 1166, 1178, 1194, 1223, 1225, 1245, 1258, 1274, 1290, 1299, 1304, 1314, 1326, 1329, 1340, 1346, 1358, 1362, 1371, 1374, 1380, 1388, 1389, 1397, 1403, 1410, 1428, 1432, 1478, 1483, 1488, 1490, 1497, 1499, 1503, 1512, 1514, 1538, 1659, 2945, 2946, 3008, 3015, 3020, 3021, 3026, 3029, 3029, 3035, 3054, 3057, 3076, 3079, 3082, 3087, 3089, 3106, 3114, 3121, 3468, 3494, 3500, 3581, 3834
Zero-point energy: 244.0 kcal/mol
Entropy at 298.15 K (vibrations below 60 cm^-1 counted as 60): 609.6 J/(mol K)
Rotational constants (GHz): 0.485, 0.204, 0.180

NN[C@H](Oc1nncs1)B(O)O, C3H7BN4O3S:

19
NN[C@H](Oc1nncs1)B(O)O C3H7BN4O3S
H -1.9187 -0.1491 -1.0082
H 2.1731 1.2170 -1.3359
H -2.0984 -3.1092 2.9572
N -2.3296 -1.5517 1.5938
O 0.7108 -0.5403 0.1999
H -0.2406 1.3029 0.3030
C -0.2747 -1.1045 0.8609
B -0.3236 0.5465 -1.8348
N 2.3832 1.7354 0.5888
O 0.3926 0.7948 -2.9615
C 0.4051 0.8266 -0.4359
N -1.5373 -0.7874 0.7713
H -0.1007 0.5700 -3.7538
H 2.0098 2.5345 1.0826
S 0.0581 -2.3902 1.9770
C -1.6441 -2.4173 2.2673
N 1.5970 1.5322 -0.5721
O -1.5797 0.0646 -1.8946
H 2.3177 0.9252 1.1948

Vibrational wavenumbers, cm⁻¹: 44, 74, 87, 129, 166, 171, 209, 273, 300, 328, 367, 403, 486, 526, 570, 573, 616, 635, 652, 704, 737, 769, 805, 815, 819, 885, 906, 931, 1034, 1086, 1144, 1167, 1236, 1257, 1294, 1304, 1325, 1360, 1427, 1476, 1480, 1518, 1546, 1681, 3074, 3245, 3472, 3572, 3588, 3597, 3852
Zero-point energy: 85.4 kcal/mol
Entropy at 298.15 K (vibrations below 60 cm^-1 counted as 60): 448.4 J/(mol K)
Rotational constants (GHz): 1.303, 0.554, 0.430

NN[C@H](S)Sc1nocc1S(=O)(=O)C[C@H](NC=O)C(N)=O, C8H13N5O5S3:

34
NN[C@H](S)Sc1nocc1S(=O)(=O)C[C@H](NC=O)C(N)=O C8H13N5O5S3
C 0.7993 3.0179 0.3884
O 0.5242 -2.3523 -3.3813
C 0.0542 -1.5017 -1.1914
S 0.8833 -2.0936 1.4163
C -0.1278 -2.4646 -0.0015
O -1.9525 0.1298 -0.1671
N -1.2075 -1.2178 -1.8261
H 1.7389 3.3919 -1.7110
C -0.7967 -0.6299 3.0192
H 0.4962 -0.5653 -0.8421
H 2.5434 -2.0939 -0.9573
H -1.8904 4.2049 -0.7151
H 0.7106 3.5058 1.3605
S 1.5537 1.3835 0.6356
H -1.1558 -2.4361 0.3533
O -1.1669 0.6175 3.2665
C 0.9630 -2.0988 -2.2720
H 2.8602 -2.7263 -2.5560
N -0.4743 2.8838 -0.2856
O 2.2025 -1.7567 0.9501
C 0.1876 -0.6564 2.0859
O 0.6857 -3.1503 2.3577
H 0.1308 -3.4948 -0.2522
C -2.0936 -0.3760 -1.2721
H -0.9111 2.0052 -0.0253
S 1.9803 4.0158 -0.5519
H -1.2955 -1.4126 3.5641
N -0.3996 1.4863 2.4719
H -1.8987 3.7291 0.8572
N -1.3044 3.9870 0.0769
C 0.4029 0.7220 1.7727
H -2.9738 -0.1922 -1.8995
N 2.2298 -2.3188 -1.8899
H -1.2981 -1.5425 -2.7790

Vibrational wavenumbers, cm⁻¹: 21, 35, 42, 62, 64, 69, 82, 91, 112, 124, 140, 172, 187, 199, 204, 222, 243, 254, 258, 263, 290, 310, 330, 338, 354, 410, 424, 436, 450, 468, 495, 518, 551, 563, 598, 623, 646, 665, 689, 709, 748, 763, 768, 823, 829, 844, 885, 893, 924, 931, 978, 981, 1035, 1051, 1084, 1096, 1102, 1146, 1158, 1169, 1184, 1194, 1216, 1229, 1276, 1283, 1288, 1300, 1342, 1365, 1385, 1398, 1412, 1424, 1434, 1444, 1524, 1528, 1588, 1648, 1669, 1724, 1765, 2702, 3032, 3050, 3063, 3067, 3139, 3274, 3470, 3484, 3527, 3566, 3593, 3700
Zero-point energy: 153.3 kcal/mol
Entropy at 298.15 K (vibrations below 60 cm^-1 counted as 60): 656.2 J/(mol K)
Rotational constants (GHz): 0.310, 0.206, 0.174